Conformers, calculated (isolated molecules, atoms numbered as in the SMILES, hydrogens last, ±0.004 eV):

**CC(=O)CNS(=O)(=O)c1cccc(C2CC2)c1**

{"conformer": "1", "shape": "C1-C2-C4-N5 -167°; C2-C4-N5-S6 101°; C4-N5-S6-O7 -170°; N5-S6-C9-C10 106°; C12-C13-C14-C15 -127°", "energy_above_the_lowest_ev": 0.000}
{"conformer": "2", "shape": "C1-C2-C4-N5 -167°; C2-C4-N5-S6 98°; C4-N5-S6-O7 -173°; N5-S6-C9-C10 -83°; C12-C13-C14-C15 77°", "energy_above_the_lowest_ev": 0.020}
{"conformer": "3", "shape": "C1-C2-C4-N5 175°; C2-C4-N5-S6 146°; C4-N5-S6-O7 -26°; N5-S6-C9-C10 -106°; C12-C13-C14-C15 -36°", "energy_above_the_lowest_ev": 0.045}
{"conformer": "4", "shape": "C1-C2-C4-N5 175°; C2-C4-N5-S6 149°; C4-N5-S6-O7 -26°; N5-S6-C9-C10 -108°; C12-C13-C14-C15 -129°", "energy_above_the_lowest_ev": 0.085}
{"conformer": "5", "shape": "C1-C2-C4-N5 -176°; C2-C4-N5-S6 -147°; C4-N5-S6-O7 26°; N5-S6-C9-C10 111°; C12-C13-C14-C15 -133°", "energy_above_the_lowest_ev": 0.088}

**CC(=O)CNS(=O)(=O)c1cccc(Cl)c1**

{"conformer": "1", "shape": "C1-C2-C4-N5 165°; C2-C4-N5-S6 -95°; C4-N5-S6-O7 173°; N5-S6-C9-C10 85°", "energy_above_the_lowest_ev": 0.000}
{"conformer": "2", "shape": "C1-C2-C4-N5 169°; C2-C4-N5-S6 -99°; C4-N5-S6-O7 -54°; N5-S6-C9-C10 -97°", "energy_above_the_lowest_ev": 0.025}
{"conformer": "3", "shape": "C1-C2-C4-N5 -171°; C2-C4-N5-S6 -153°; C4-N5-S6-O7 -49°; N5-S6-C9-C10 82°", "energy_above_the_lowest_ev": 0.032}
{"conformer": "4", "shape": "C1-C2-C4-N5 -172°; C2-C4-N5-S6 -154°; C4-N5-S6-O7 178°; N5-S6-C9-C10 -98°", "energy_above_the_lowest_ev": 0.041}
{"conformer": "5", "shape": "C1-C2-C4-N5 176°; C2-C4-N5-S6 149°; C4-N5-S6-O7 -155°; N5-S6-C9-C10 -106°", "energy_above_the_lowest_ev": 0.075}

**CC(=O)CNS(=O)(=O)c1cccc(N)c1**

{"conformer": "1", "shape": "C1-C2-C4-N5 -164°; C2-C4-N5-S6 96°; C4-N5-S6-O7 -173°; N5-S6-C9-C10 -84°; C12-C13-N14-H25 -155°", "energy_above_the_lowest_ev": 0.000}
{"conformer": "2", "shape": "C1-C2-C4-N5 -170°; C2-C4-N5-S6 -151°; C4-N5-S6-O7 178°; N5-S6-C9-C10 79°; C12-C13-N14-H25 26°", "energy_above_the_lowest_ev": 0.027}
{"conformer": "3", "shape": "C1-C2-C4-N5 -170°; C2-C4-N5-S6 -150°; C4-N5-S6-O7 -51°; N5-S6-C9-C10 77°; C12-C13-N14-H25 156°", "energy_above_the_lowest_ev": 0.027}
{"conformer": "4", "shape": "C1-C2-C4-N5 165°; C2-C4-N5-S6 -98°; C4-N5-S6-O7 173°; N5-S6-C9-C10 81°; C12-C13-N14-H25 -27°", "energy_above_the_lowest_ev": 0.039}

**CC(=O)CNS(=O)(=O)c1cccc(O)c1**

{"conformer": "1", "shape": "C1-C2-C4-N5 -166°; C2-C4-N5-S6 96°; C4-N5-S6-O7 -175°; N5-S6-C9-C10 -86°; C12-C13-O14-H25 -2°", "energy_above_the_lowest_ev": 0.000}
{"conformer": "2", "shape": "C1-C2-C4-N5 -170°; C2-C4-N5-S6 -153°; C4-N5-S6-O7 179°; N5-S6-C9-C10 -98°; C12-C13-O14-H25 -1°", "energy_above_the_lowest_ev": 0.034}
{"conformer": "3", "shape": "C1-C2-C4-N5 -170°; C2-C4-N5-S6 -151°; C4-N5-S6-O7 179°; N5-S6-C9-C10 -97°; C12-C13-O14-H25 -1°", "energy_above_the_lowest_ev": 0.034}
{"conformer": "4", "shape": "C1-C2-C4-N5 176°; C2-C4-N5-S6 149°; C4-N5-S6-O7 -25°; N5-S6-C9-C10 70°; C12-C13-O14-H25 177°", "energy_above_the_lowest_ev": 0.056}
{"conformer": "5", "shape": "C1-C2-C4-N5 160°; C2-C4-N5-S6 -88°; C4-N5-S6-O7 24°; N5-S6-C9-C10 104°; C12-C13-O14-H25 179°", "energy_above_the_lowest_ev": 0.080}